## Computed vibrations (gas phase, harmonic)

### C=CC/C=C\[C@@H](OC=C)OC(F)(F)F, C9H11F3O2

Frequencies (harmonic, cm-1): 28, 34, 44, 58, 72, 75, 103, 120, 188, 204, 221, 302, 358, 410, 431, 454, 478, 488, 542, 583, 630, 651, 664, 694, 714, 771, 870, 885, 906, 941, 945, 962, 964, 989, 1011, 1018, 1026, 1112, 1155, 1169, 1181, 1204, 1248, 1267, 1288, 1306, 1326, 1330, 1348, 1368, 1409, 1438, 1457, 1458, 1484, 1691, 1704, 1726, 3042, 3083, 3099, 3144, 3155, 3165, 3174, 3189, 3189, 3238, 3280
Zero-point energy: 119.0 kcal/mol
Entropy at 298.15 K (vibrations below 60 cm^-1 counted as 60): 519.5 J/(mol K)
Rotational constants (GHz): 0.856, 0.441, 0.329

### C=CC/C=C\[C@@H](OC=C)SC, C9H14OS

Frequencies (harmonic, cm-1): 47, 55, 80, 91, 114, 129, 151, 162, 206, 219, 247, 299, 354, 396, 442, 546, 570, 596, 703, 724, 740, 748, 828, 842, 892, 915, 935, 960, 977, 982, 987, 998, 1001, 1016, 1028, 1069, 1114, 1216, 1220, 1281, 1289, 1327, 1348, 1353, 1355, 1378, 1431, 1446, 1453, 1473, 1483, 1494, 1676, 1690, 1708, 3028, 3033, 3047, 3093, 3138, 3143, 3147, 3153, 3155, 3172, 3179, 3207, 3238, 3272
Zero-point energy: 131.2 kcal/mol
Entropy at 298.15 K (vibrations below 60 cm^-1 counted as 60): 479.9 J/(mol K)
Rotational constants (GHz): 1.328, 0.685, 0.551

### C=CC/C=C/[C@@H](OC=C)[Si](C)(C)C, C11H20OSi

Frequencies (harmonic, cm-1): 29, 37, 49, 72, 77, 98, 133, 141, 150, 163, 167, 177, 185, 206, 208, 226, 256, 258, 301, 356, 407, 464, 564, 618, 636, 681, 690, 703, 706, 712, 752, 761, 789, 819, 832, 860, 867, 871, 892, 928, 933, 938, 986, 994, 1000, 1026, 1053, 1087, 1136, 1194, 1230, 1253, 1283, 1285, 1287, 1294, 1318, 1328, 1345, 1356, 1360, 1439, 1456, 1457, 1461, 1462, 1467, 1471, 1479, 1484, 1676, 1695, 1717, 2991, 3016, 3027, 3029, 3031, 3050, 3108, 3111, 3114, 3115, 3119, 3121, 3139, 3146, 3149, 3160, 3177, 3198, 3233, 3273
Zero-point energy: 176.0 kcal/mol
Entropy at 298.15 K (vibrations below 60 cm^-1 counted as 60): 571.2 J/(mol K)
Rotational constants (GHz): 0.779, 0.468, 0.343

### C=CC/C=C\[C@@H](OC=C)[Si](C)(C)C, C11H20OSi

Frequencies (harmonic, cm-1): 33, 43, 46, 74, 99, 109, 126, 143, 158, 162, 174, 179, 189, 199, 221, 225, 259, 303, 315, 417, 430, 508, 564, 593, 624, 646, 680, 699, 704, 711, 716, 748, 766, 816, 841, 866, 868, 884, 908, 932, 943, 958, 989, 995, 1005, 1024, 1028, 1078, 1120, 1189, 1221, 1237, 1272, 1286, 1286, 1293, 1323, 1328, 1345, 1354, 1432, 1443, 1453, 1456, 1460, 1462, 1468, 1469, 1477, 1483, 1674, 1690, 1702, 3007, 3021, 3027, 3030, 3030, 3063, 3108, 3110, 3112, 3115, 3119, 3121, 3142, 3144, 3155, 3163, 3176, 3198, 3239, 3272
Zero-point energy: 176.2 kcal/mol
Entropy at 298.15 K (vibrations below 60 cm^-1 counted as 60): 563.8 J/(mol K)
Rotational constants (GHz): 0.894, 0.469, 0.365

### C=CC/C=C/[C@@H](OC=C)c1ccncc1, C13H15NO

Frequencies (harmonic, cm-1): 22, 28, 57, 69, 78, 106, 113, 156, 204, 249, 256, 287, 303, 375, 382, 397, 472, 502, 556, 618, 652, 668, 676, 709, 757, 806, 827, 840, 879, 889, 905, 938, 950, 970, 982, 990, 993, 1004, 1008, 1020, 1026, 1073, 1088, 1105, 1127, 1170, 1216, 1228, 1237, 1247, 1264, 1282, 1311, 1323, 1325, 1335, 1356, 1376, 1384, 1444, 1448, 1456, 1482, 1529, 1613, 1645, 1679, 1690, 1723, 3030, 3032, 3080, 3138, 3142, 3154, 3155, 3168, 3174, 3179, 3185, 3206, 3207, 3237, 3273
Zero-point energy: 156.2 kcal/mol
Entropy at 298.15 K (vibrations below 60 cm^-1 counted as 60): 516.2 J/(mol K)
Rotational constants (GHz): 0.785, 0.344, 0.267

### C=CC/C=C\[C@@H](OC=C)c1ccncc1, C13H15NO

Frequencies (harmonic, cm-1): 17, 34, 57, 78, 107, 119, 140, 171, 203, 230, 257, 295, 371, 383, 385, 460, 487, 532, 566, 596, 633, 655, 678, 710, 745, 759, 816, 845, 888, 899, 915, 940, 951, 971, 983, 990, 999, 1005, 1009, 1011, 1024, 1046, 1082, 1091, 1111, 1128, 1216, 1231, 1235, 1245, 1266, 1276, 1313, 1328, 1343, 1349, 1359, 1375, 1434, 1441, 1450, 1455, 1481, 1530, 1610, 1646, 1679, 1691, 1715, 3016, 3039, 3059, 3146, 3147, 3159, 3168, 3171, 3173, 3181, 3190, 3207, 3229, 3241, 3276
Zero-point energy: 156.5 kcal/mol
Entropy at 298.15 K (vibrations below 60 cm^-1 counted as 60): 505.7 J/(mol K)
Rotational constants (GHz): 1.045, 0.361, 0.284